Conformers, calculated (isolated molecules, atoms numbered as in the SMILES, hydrogens last, from a machine-learned potential, ±0.004 eV)

**CC(=O)[C@H]1CCC[C@@H](C(=O)O)C1**

conformer	shape	relative energy (eV)
1	C1-C2-C4-C5 179°; C7-C8-C9-O10 106°; C8-C9-O11-H24 178°; C2 on C4 equatorial; C9 on C8 equatorial	0.000
2	C1-C2-C4-C5 73°; C7-C8-C9-O10 13°; C8-C9-O11-H24 -178°; C2 on C4 equatorial; C9 on C8 equatorial	0.006
3	C1-C2-C4-C5 152°; C7-C8-C9-O10 15°; C8-C9-O11-H24 -178°; C2 on C4 equatorial; C9 on C8 equatorial	0.007
4	C1-C2-C4-C5 84°; C7-C8-C9-O10 105°; C8-C9-O11-H24 178°; C2 on C4 equatorial; C9 on C8 equatorial	0.014
5	C1-C2-C4-C5 84°; C7-C8-C9-O10 -115°; C8-C9-O11-H24 -180°; C2 on C4 equatorial; C9 on C8 equatorial	0.027

**CC(=O)[C@H]1CCC[C@H](C(F)(F)F)C1**

conformer	shape	relative energy (eV)
1	C1-C2-C4-C5 53°; C7-C8-C9-F10 179°; C2 on C4 axial; C9 on C8 equatorial	0.000
2	C1-C2-C4-C5 -175°; C7-C8-C9-F10 -63°; C2 on C4 axial; C9 on C8 equatorial	0.015
3	C1-C2-C4-C5 155°; C7-C8-C9-F10 -62°; C2 on C4 axial; C9 on C8 equatorial	0.043
4	C1-C2-C4-C5 84°; C7-C8-C9-F10 176°; C2 on C4 equatorial; C9 on C8 axial	0.065
5	C1-C2-C4-C5 -80°; C7-C8-C9-F10 177°; C2 on C4 equatorial; C9 on C8 axial	0.146

**CC(=O)[C@H]1CCC[C@@H](C(F)(F)F)C1**

conformer	shape	relative energy (eV)
1	C1-C2-C4-C5 154°; C7-C8-C9-F10 63°; C2 on C4 equatorial; C9 on C8 equatorial	0.000
2	C1-C2-C4-C5 72°; C7-C8-C9-F10 -178°; C2 on C4 equatorial; C9 on C8 equatorial	0.002
3	C1-C2-C4-C5 86°; C7-C8-C9-F10 66°	0.219
4	C1-C2-C4-C5 166°; C7-C8-C9-F10 -174°	0.226
5	C1-C2-C4-C5 70°; C7-C8-C9-F10 58°	0.236